# Vibrations, computed (gas phase, harmonic)

## CC(C)(C/C=N\O)c1occc1OC[N+](=O)[O-], C10H14N2O5

Frequencies (harmonic, cm-1): 14, 32, 49, 63, 71, 103, 124, 148, 190, 197, 230, 243, 257, 291, 308, 342, 359, 374, 390, 416, 463, 498, 539, 570, 589, 616, 653, 672, 676, 711, 733, 763, 848, 870, 890, 901, 903, 925, 927, 963, 996, 1018, 1053, 1066, 1087, 1113, 1140, 1177, 1200, 1213, 1230, 1242, 1283, 1321, 1323, 1332, 1353, 1379, 1395, 1404, 1412, 1426, 1452, 1482, 1490, 1494, 1496, 1507, 1521, 1554, 1633, 1664, 1705, 3038, 3042, 3048, 3088, 3114, 3118, 3121, 3134, 3139, 3166, 3173, 3275, 3295, 3839
Zero-point energy: 6.674 eV
Entropy at 298.15 K (vibrations below 60 cm^-1 counted as 60): 549.2 J/(mol K)
Rotational constants (GHz): 0.714, 0.350, 0.325

## N#Cc1ccc(CC(=O)[C@H](O)c2ccco2)cc1, C14H11NO3

Frequencies (harmonic, cm-1): 19, 40, 51, 75, 85, 95, 127, 149, 188, 232, 265, 320, 349, 371, 401, 408, 429, 455, 465, 548, 552, 570, 609, 650, 665, 706, 710, 743, 760, 808, 828, 836, 843, 855, 883, 898, 915, 947, 959, 973, 993, 1031, 1042, 1087, 1102, 1131, 1149, 1186, 1200, 1206, 1217, 1227, 1244, 1261, 1297, 1303, 1326, 1341, 1357, 1425, 1429, 1446, 1477, 1542, 1546, 1613, 1638, 1659, 1771, 2280, 3004, 3062, 3121, 3188, 3192, 3210, 3211, 3255, 3268, 3291, 3704
Zero-point energy: 6.002 eV
Entropy at 298.15 K (vibrations below 60 cm^-1 counted as 60): 526.4 J/(mol K)
Rotational constants (GHz): 0.732, 0.312, 0.255

## N#C[C@H](CCCl)[C@@H]1CO1, C6H8ClNO

Frequencies (harmonic, cm-1): 44, 69, 98, 135, 164, 226, 281, 364, 402, 489, 514, 571, 697, 782, 858, 894, 927, 951, 1002, 1058, 1100, 1121, 1141, 1166, 1183, 1190, 1238, 1284, 1291, 1326, 1364, 1391, 1454, 1482, 1498, 1536, 2292, 3044, 3074, 3092, 3111, 3121, 3135, 3158, 3220
Zero-point energy: 3.629 eV
Entropy at 298.15 K (vibrations below 60 cm^-1 counted as 60): 408.1 J/(mol K)
Rotational constants (GHz): 1.827, 0.864, 0.683